# Vibrations of C[Si](C)(C)[C@H]1CCCC[C@H]2CC[C@@]21C[C@@H](O)B(O)O, C14H29BO3Si, calculated (isolated molecules, harmonic)

Vibrational wavenumbers, cm⁻¹: 34, 38, 48, 51, 88, 99, 123, 146, 153, 160, 172, 182, 185, 192, 193, 201, 209, 229, 234, 249, 263, 280, 291, 307, 360, 371, 382, 414, 430, 475, 480, 510, 528, 560, 594, 630, 650, 675, 693, 695, 702, 716, 740, 759, 766, 790, 802, 831, 844, 850, 856, 861, 879, 912, 919, 939, 945, 959, 988, 1011, 1011, 1040, 1054, 1058, 1077, 1092, 1096, 1108, 1130, 1148, 1167, 1195, 1211, 1225, 1231, 1252, 1260, 1265, 1269, 1275, 1284, 1289, 1296, 1306, 1323, 1334, 1346, 1360, 1369, 1374, 1382, 1386, 1401, 1409, 1429, 1453, 1456, 1460, 1463, 1466, 1469, 1472, 1477, 1488, 1489, 1493, 1498, 1508, 1513, 2962, 3007, 3013, 3015, 3021, 3023, 3024, 3025, 3026, 3026, 3029, 3046, 3047, 3063, 3068, 3069, 3081, 3097, 3103, 3105, 3107, 3107, 3113, 3113, 3114, 3126, 3807, 3840, 3890
Zero-point energy: 1105.8 kJ/mol
Entropy at 298.15 K (vibrations below 60 cm^-1 counted as 60): 649.5 J/(mol K)
Rotational constants (GHz): 0.383, 0.290, 0.220